## Computed electron affinities of radicals (gas phase, 298.15 K, ±0.5 kcal/mol)

{"radical": "[O]C(=O)CN=CC[N+](=O)[O-]", "anion": "O=C([O-])CN=CC[N+](=O)[O-]", "electron_affinity_kcal_per_mol": 94.3}
{"radical": "O=C(O)[CH]N=CC[N+](=O)[O-]", "anion": "O=C(O)[CH-]N=CC[N+](=O)[O-]", "electron_affinity_kcal_per_mol": 62.2}
{"radical": "O=C[CH]C=NCC(=O)O", "anion": "O=C[CH-]C=NCC(=O)O", "electron_affinity_kcal_per_mol": 74.2}
{"radical": "O=CCC=N[CH]C(=O)O", "anion": "O=CCC=N[CH-]C(=O)O", "electron_affinity_kcal_per_mol": 55.1}
{"radical": "[O]C(=O)CN=CCC=O", "anion": "O=CCC=NCC(=O)[O-]", "electron_affinity_kcal_per_mol": 88.4}
{"radical": "O=C[CH]C=NCC1CC1", "anion": "O=C[CH-]C=NCC1CC1", "electron_affinity_kcal_per_mol": 56.6}
{"radical": "O=C[CH]C=NCCc1ccccc1", "anion": "O=C[CH-]C=NCCc1ccccc1", "electron_affinity_kcal_per_mol": 55.4}
{"radical": "O=C[CH]C=NCO", "anion": "O=C[CH-]C=NCO", "electron_affinity_kcal_per_mol": 61.7}
{"radical": "[O]CN=CCC=O", "anion": "O=CCC=NC[O-]", "electron_affinity_kcal_per_mol": 58.7}
{"radical": "O=C[CH]C=NCS", "anion": "O=C[CH-]C=NCS", "electron_affinity_kcal_per_mol": 62.9}
{"radical": "O=CCC=NC[S]", "anion": "O=CCC=NC[S-]", "electron_affinity_kcal_per_mol": 57.2}
{"radical": "O=C[CH]C=NC[N+](=O)[O-]", "anion": "O=C[CH-]C=NC[N+](=O)[O-]", "electron_affinity_kcal_per_mol": 70.5}